## Bond dissociation enthalpies, calculated (isolated molecules, 298.15 K, ±2 kJ/mol)

### C=NOC(=O)CP(C)C

bond: radicals formed | bond dissociation enthalpy (kJ/mol)
C-H: [CH]=NOC(=O)CP(C)C + [H] (hydrogen atom) | 437.1
C-H: [CH2]P(C)CC(=O)ON=C + [H] (hydrogen atom) | 409.4
C-H: C=NOC(=O)[CH]P(C)C + [H] (hydrogen atom) | 380.6
C-C: C=NO[C]=O + [CH2]P(C)C | 367.4
C-P: C=NOC(=O)C[P]C + [CH3] (methyl radical) | 314.2
C-O: C=N[O] + CP(C)C[C]=O | 301.0
C-P: [CH2]C(=O)ON=C + C[P]C | 297.5
N-O: C=[N] + CP(C)CC([O])=O | 205.2

### C=NOC(=O)CS

C-H: [CH]=NOC(=O)CS + [H] (hydrogen atom) | 438.5
S-H: C=NOC(=O)C[S] + [H] (hydrogen atom) | 366.2
C-H: C=NOC(=O)[CH]S + [H] (hydrogen atom) | 349.8
C-C: C=NO[C]=O + [CH2]S | 347.0
C-O: C=N[O] + O=[C]CS | 296.1
C-S: [CH2]C(=O)ON=C + [SH] (sulfanyl radical) | 288.6
N-O: C=[N] + [O]C(=O)CS | 206.8

### C=NOC(=O)CS(C)=O

C-H: [CH]=NOC(=O)CS(C)=O + [H] (hydrogen atom) | 439.7
C-H: [CH2]S(=O)CC(=O)ON=C + [H] (hydrogen atom) | 425.9
C-H: C=NOC(=O)[CH]S(C)=O + [H] (hydrogen atom) | 396.1
C-C: C=NO[C]=O + [CH2]S(C)=O | 371.9
C-O: C=N[O] + CS(=O)C[C]=O | 300.3
C-S: C=NOC(=O)C[S]=O + [CH3] (methyl radical) | 231.6
N-O: C=[N] + CS(=O)CC([O])=O | 214.0
C-S: [CH2]C(=O)ON=C + C[S]=O | 201.5

### C=NOC(=O)C[N+](=O)[O-]

C-H: [CH]=NOC(=O)C[N+](=O)[O-] + [H] (hydrogen atom) | 443.3
C-H: C=NOC(=O)[CH][N+](=O)[O-] + [H] (hydrogen atom) | 416.0
C-C: C=NO[C]=O + [CH2][N+](=O)[O-] | 359.4
C-O: C=N[O] + O=[C]C[N+](=O)[O-] | 301.7
N-O: C=[N] + [O]C(=O)C[N+](=O)[O-] | 222.0
C-N: [CH2]C(=O)ON=C + O=[N+][O-] | 217.0

### CC(=O)ON=CBr

C-H: CC(=O)ON=[C]Br + [H] (hydrogen atom) | 443.4
C-H: [CH2]C(=O)ON=CBr + [H] (hydrogen atom) | 412.4
C-C: [CH3] (methyl radical) + O=[C]ON=CBr | 391.6
C-Br: [CH]=NOC(C)=O + [Br] (bromine atom) | 311.2
C-O: C[C]=O (acetyl radical) + [O]N=CBr | 307.8
N-O: CC([O])=O + [N]=CBr | 205.4

### CC(=O)ON=CC(N)=O

N-H: CC(=O)ON=CC([NH])=O + [H] (hydrogen atom) | 487.7
C-H: CC(=O)ON=[C]C(N)=O + [H] (hydrogen atom) | 453.5
C-N: CC(=O)ON=C[C]=O + [NH2] (amino radical) | 434.9
C-H: [CH2]C(=O)ON=CC(N)=O + [H] (hydrogen atom) | 412.4
C-C: [CH3] (methyl radical) + NC(=O)C=NO[C]=O | 393.1
C-C: [CH]=NOC(C)=O + N[C]=O | 392.9
C-O: C[C]=O (acetyl radical) + NC(=O)C=N[O] | 301.1
N-O: CC([O])=O + [N]=CC(N)=O | 214.0

### CC(=O)ON=CC1CO1

C-H: CC(=O)ON=[C]C1CO1 + [H] (hydrogen atom) | 441.5
C-H: CC(=O)ON=CC1[CH]O1 + [H] (hydrogen atom) | 434.6
C-C: [CH]=NOC(C)=O + [CH]1CO1 | 427.4
C-H: [CH2]C(=O)ON=CC1CO1 + [H] (hydrogen atom) | 412.1
C-H: CC(=O)ON=C[C]1CO1 + [H] (hydrogen atom) | 395.1
C-C: [CH3] (methyl radical) + O=[C]ON=CC1CO1 | 386.8
C-O: C[C]=O (acetyl radical) + [O]N=CC1CO1 | 305.8
N-O: CC([O])=O + [N]=CC1CO1 | 213.0

### CC(=O)ON=CCF

C-H: CC(=O)ON=[C]CF + [H] (hydrogen atom) | 442.5
C-H: [CH2]C(=O)ON=CCF + [H] (hydrogen atom) | 414.5
C-C: [CH]=NOC(C)=O + [CH2]F | 403.7
C-F: [CH2]C=NOC(C)=O + [F] (fluorine atom) | 403.6
C-C: [CH3] (methyl radical) + O=[C]ON=CCF | 389.4
C-H: CC(=O)ON=C[CH]F + [H] (hydrogen atom) | 360.7
C-O: C[C]=O (acetyl radical) + [O]N=CCF | 306.4
N-O: CC([O])=O + [N]=CCF | 214.1